Conformers, calculated (gas phase, atoms numbered as in the SMILES, hydrogens last, ±0.1 kcal/mol)

O=C1N[C@@H]([C@@H]2CO2)[C@H]1F

conformer  shape             relative energy (kcal/mol)
1          N3-C4-C5-C6 25°   0.00
2          N3-C4-C5-C6 -99°  1.12
3          N3-C4-C5-C6 133°  3.88

O=C1N[C@@H]([C@H]2CO2)[C@H]1F

conformer  shape              relative energy (kcal/mol)
1          N3-C4-C5-C6 -152°  0.00
2          N3-C4-C5-C6 -32°   1.76
3          N3-C4-C5-C6 95°    3.80

O=C1N[C@@H]([C@@H]2CO2)[C@@H]1[SiH3]

conformer  shape              relative energy (kcal/mol)
1          N3-C4-C5-C6 24°    0.00
2          N3-C4-C5-C6 -105°  0.63
3          N3-C4-C5-C6 142°   1.10